## Isomers, calculated (gas phase, 298.15 K)

### C13H27OPSi (±0.3 kcal/mol)

isomer,enthalpy above the lowest of these (kcal/mol)
CP(C)[C@]12CCCC[C@H]1[C@H]([Si](C)(C)C)OC2,0.0
CP(C)[C@]12CCCC[C@H]1[C@@H]([Si](C)(C)C)OC2,2.9
CP(C)[C@]12CCCC[C@@H]1[C@@H]([Si](C)(C)C)OC2,4.1
CP(C)[C@]12CCCC[C@@H]1[C@H]([Si](C)(C)C)OC2,10.2

### C8H12OS (±0.5 kcal/mol)

isomer,enthalpy above the lowest of these (kcal/mol)
C=C(C)/C=C/OCC(=C)S,0.0
C=CC(=C)CO/C=C/SC,6.4
C=C(CO/C=C\S)C1CC1,12.2
C=C(S)CO/C=C\C1CC1,13.2
C[S@](=O)C#CCC1CCC1,35.5

### C12H23NO (±0.2 kcal/mol)

isomer,enthalpy above the lowest of these (kcal/mol)
OCC[C@H]1NCCC[C@H]2CCCC[C@@H]21,0.0
OCC[C@H]1NCCC[C@@H]2CCCC[C@@H]21,1.1
OCC[C@H]1NCCC[C@@H]2CCCC[C@H]21,1.7
OCC[C@H]1NCCC[C@H]2CCCC[C@H]21,2.2

### C7H13Cl2NO3S (±0.2 kcal/mol)

isomer,enthalpy above the lowest of these (kcal/mol)
CO[C@H]1CC(Cl)(Cl)C[C@@H](S(C)(=O)=O)N1,0.0
CO[C@H]1CC(Cl)(Cl)C[C@H](S(C)(=O)=O)N1,1.1

### C7H8BrNOS3 (±0.2 kcal/mol)

isomer,enthalpy above the lowest of these (kcal/mol)
OC[C@H](Br)S[C@H]1CSc2scnc21,0.0
OC[C@H](Br)S[C@@H]1CSc2scnc21,1.4

### C9H15BrO (±0.2 kcal/mol)

isomer,enthalpy above the lowest of these (kcal/mol)
C=C(CO/C=C\Br)C(C)(C)C,0.0
C=C(CO/C=C/Br)C(C)(C)C,1.0